Calculated bond dissociation enthalpy by substituent (isolated molecules, 298.15 K, ±3 kJ/mol):

substituent: molecule | product | bond dissociation enthalpy (kJ/mol)
trimethylsilyl: C[Si](C)(C)C(Cc1ccc(N)cc1)C(=O)O | C[Si](C)(C)C([C]=O)Cc1ccc(N)cc1 + [OH] | 455
cyanomethyl: N#CCC(Cc1ccc(N)cc1)C(=O)O | N#CCC([C]=O)Cc1ccc(N)cc1 + [OH] | 457
H: Nc1ccc(CCC(=O)O)cc1 | Nc1ccc(CC[C]=O)cc1 + [OH] | 457
mercapto: Nc1ccc(CC(S)C(=O)O)cc1 | Nc1ccc(CC(S)[C]=O)cc1 + [OH] | 459
trifluoromethyl: Nc1ccc(CC(C(=O)O)C(F)(F)F)cc1 | Nc1ccc(CC([C]=O)C(F)(F)F)cc1 + [OH] | 459
carboxymethyl: Nc1ccc(CC(CC(=O)O)C(=O)O)cc1 | Nc1ccc(CC([C]=O)CC(=O)O)cc1 + [OH] | 460

methyl: CC(=O)NC(C)NC(=O)c1ccccc1 | CC(=O)NC(C)N[C]=O + [c]1ccccc1 | 425
tert-butyl: CC(=O)NC(NC(=O)c1ccccc1)C(C)(C)C | CC(=O)NC(N[C]=O)C(C)(C)C + [c]1ccccc1 | 425
cyclopropyl: CC(=O)NC(NC(=O)c1ccccc1)C1CC1 | CC(=O)NC(N[C]=O)C1CC1 + [c]1ccccc1 | 426
ethynyl: C#CC(NC(C)=O)NC(=O)c1ccccc1 | C#CC(N[C]=O)NC(C)=O + [c]1ccccc1 | 427
ethyl: CCC(NC(C)=O)NC(=O)c1ccccc1 | CCC(N[C]=O)NC(C)=O + [c]1ccccc1 | 427
vinyl: C=CC(NC(C)=O)NC(=O)c1ccccc1 | C=CC(N[C]=O)NC(C)=O + [c]1ccccc1 | 428
trifluoromethyl: CC(=O)NC(NC(=O)c1ccccc1)C(F)(F)F | CC(=O)NC(N[C]=O)C(F)(F)F + [c]1ccccc1 | 430
fluoro: CC(=O)NC(F)NC(=O)c1ccccc1 | CC(=O)NC(F)N[C]=O + [c]1ccccc1 | 431
hydroxymethyl: CC(=O)NC(CO)NC(=O)c1ccccc1 | CC(=O)NC(CO)N[C]=O + [c]1ccccc1 | 431
chloro: CC(=O)NC(Cl)NC(=O)c1ccccc1 | CC(=O)NC(Cl)N[C]=O + [c]1ccccc1 | 432
formyl: CC(=O)NC(C=O)NC(=O)c1ccccc1 | CC(=O)NC(C=O)N[C]=O + [c]1ccccc1 | 433
cyano: CC(=O)NC(C#N)NC(=O)c1ccccc1 | CC(=O)NC(C#N)N[C]=O + [c]1ccccc1 | 434

isopropyl: CC(C)c1cc(C(F)(F)F)no1 | CC(C)c1[c]c(C(F)(F)F)no1 + [H] | 513
dimethylamino: CN(C)c1cc(C(F)(F)F)no1 | CN(C)c1[c]c(C(F)(F)F)no1 + [H] | 513
hydroxymethyl: OCc1cc(C(F)(F)F)no1 | OCc1[c]c(C(F)(F)F)no1 + [H] | 515
methoxy: COc1cc(C(F)(F)F)no1 | COc1[c]c(C(F)(F)F)no1 + [H] | 515
amino: Nc1cc(C(F)(F)F)no1 | Nc1[c]c(C(F)(F)F)no1 + [H] | 516
methoxycarbonyl: COC(=O)c1cc(C(F)(F)F)no1 | COC(=O)c1[c]c(C(F)(F)F)no1 + [H] | 517
carboxy: O=C(O)c1cc(C(F)(F)F)no1 | O=C(O)c1[c]c(C(F)(F)F)no1 + [H] | 517
acetamido: CC(=O)Nc1cc(C(F)(F)F)no1 | CC(=O)Nc1[c]c(C(F)(F)F)no1 + [H] | 518
acetyl: CC(=O)c1cc(C(F)(F)F)no1 | CC(=O)c1[c]c(C(F)(F)F)no1 + [H] | 519
formyl: O=Cc1cc(C(F)(F)F)no1 | O=Cc1[c]c(C(F)(F)F)no1 + [H] | 519
trifluoromethyl: FC(F)(F)c1cc(C(F)(F)F)on1 | FC(F)(F)c1[c]c(C(F)(F)F)on1 + [H] | 519
nitro: O=[N+]([O-])c1cc(C(F)(F)F)no1 | O=[N+]([O-])c1[c]c(C(F)(F)F)no1 + [H] | 520